**Reaction enthalpies from bond strengths (calculated, gas phase, 298.15 K, bond dissociation enthalpies in kcal/mol, from a machine-learned potential, ±0.5 kcal/mol)**

CC#CC=C(O)CCN + hydrogen ([H][H]) -> methylamine (CN) + CC#CC=C(C)O
Broken: C-C in CC#CC=C(O)CCN 67.8, H-H in hydrogen ([H][H]) 104.1
Formed: C-H in methylamine (CN) 92.7, C-H in CC#CC=C(C)O 86.7
ΔH = 171.9 - 179.4 = -7.5 kcal/mol

C#CC(=CCl)C1CC1 + hydrogen peroxide (OO) -> OC(=CCl)C1CC1 + hydroxyacetylene (C#CO)
Broken: C-C in C#CC(=CCl)C1CC1 135.0, O-O in hydrogen peroxide (OO) 50.1
Formed: C-O in OC(=CCl)C1CC1 108.7, C-O in hydroxyacetylene (C#CO) 122.4
ΔH = 185.1 - 231.1 = -46.0 kcal/mol

C=CCP + hydrogen fluoride (F) -> FCP + ethylene (C=C)
Broken: C-C in C=CCP 96.8, F-H in hydrogen fluoride (F) 136.3
Formed: C-F in FCP 105.5, C-H in ethylene (C=C) 110.5
ΔH = 233.1 - 216.0 = 17.1 kcal/mol